# Bond lengths and angles (calculated, gas phase, atoms numbered as in the SMILES, hydrogens last)

## C=C/C=C\c1cc(S(=O)(=O)NC(C)C)ccn1

| bond | length (Å) |
| --- | --- |
| C1=C2 | 1.341 |
| C2-C3 | 1.451 |
| C3=C4 | 1.349 |
| C4-C5 | 1.464 |
| C5:C6 | 1.404 |
| C6:C7 | 1.382 |
| C7-S8 | 1.768 |
| S8=O9 | 1.428 |
| S8=O10 | 1.427 |
| S8-N11 | 1.624 |
| N11-C12 | 1.468 |
| C12-C13 | 1.521 |
| C12-C14 | 1.519 |
| C7:C15 | 1.389 |
| C15:C16 | 1.388 |
| C16:N17 | 1.334 |
| N17:C5 | 1.342 |

| angle | value (degrees) |
| --- | --- |
| C1-C2-C3 | 121.2 |
| C2-C3-C4 | 128.9 |
| C3-C4-C5 | 129.6 |
| C4-C5-C6 | 117.9 |
| C4-C5-N17 | 120.5 |
| C6-C5-N17 | 121.6 |
| C5-C6-C7 | 118.8 |
| C6-C7-S8 | 120.1 |
| C6-C7-C15 | 119.9 |
| S8-C7-C15 | 120.0 |
| C7-S8-O9 | 106.3 |
| C7-S8-O10 | 107.9 |
| C7-S8-N11 | 102.9 |
| O9-S8-O10 | 121.9 |

## C[S@](=O)C(=O)CC(=O)CN

| bond | length (Å) |
| --- | --- |
| C1-S2 | 1.799 |
| S2=O3 | 1.491 |
| S2-C4 | 1.863 |
| C4=O5 | 1.196 |
| C4-C6 | 1.500 |
| C6-C7 | 1.524 |
| C7=O8 | 1.211 |
| C7-C9 | 1.514 |
| C9-N10 | 1.452 |

| angle | value (degrees) |
| --- | --- |
| C1-S2-O3 | 108.1 |
| C1-S2-C4 | 94.2 |
| O3-S2-C4 | 106.3 |
| S2-C4-O5 | 119.5 |
| S2-C4-C6 | 112.2 |
| O5-C4-C6 | 128.2 |
| C4-C6-C7 | 109.3 |
| C6-C7-O8 | 119.8 |
| C6-C7-C9 | 118.8 |
| O8-C7-C9 | 121.3 |
| C7-C9-N10 | 112.7 |

## C#CCC[C@H](C)Cl

| bond | length (Å) |
| --- | --- |
| C1#C2 | 1.206 |
| C2-C3 | 1.462 |
| C3-C4 | 1.529 |
| C4-C5 | 1.516 |
| C5-C6 | 1.512 |
| C5-Cl7 | 1.804 |

| angle | value (degrees) |
| --- | --- |
| C1-C2-C3 | 178.0 |
| C2-C3-C4 | 112.1 |
| C3-C4-C5 | 114.0 |
| C4-C5-C6 | 112.6 |
| C4-C5-Cl7 | 109.4 |
| C6-C5-Cl7 | 108.9 |